**Calculated isomers (gas phase, 298.15 K)**

C9H16F3NO (±1 kJ/mol)

isomer	ΔH relative to the lowest isomer listed (kJ/mol)
NC[C@H]1CCCCC[C@@H]1OC(F)(F)F	0
NC[C@H]1CCCCC[C@H]1OC(F)(F)F	3

C14H27N3OSi (±1.2 kJ/mol)

isomer	ΔH relative to the lowest isomer listed (kJ/mol)
C[Si](C)(C)[C@]1(C(=O)N[C@H]2C[C@H]3CCC[C@H]32)CNCN1	0
C[Si](C)(C)[C@]1(C(=O)N[C@@H]2C[C@H]3CCC[C@H]32)CNCN1	3
C[Si](C)(C)[C@]1(C(=O)N[C@H]2C[C@@H]3CCC[C@@H]32)CNCN1	3
C[Si](C)(C)[C@]1(C(=O)N[C@H]2C[C@H]3CCC[C@@H]32)CNCN1	86

C11H12O2 (±1 kJ/mol)

isomer	ΔH relative to the lowest isomer listed (kJ/mol)
O[C@H](/C=C/c1ccccc1)[C@@H]1CO1	0
O[C@H](/C=C/c1ccccc1)[C@H]1CO1	3
O[C@H](/C=C\c1ccccc1)[C@@H]1CO1	8
O[C@H](/C=C\c1ccccc1)[C@H]1CO1	9

C6H10N2O3 (±2 kJ/mol)

isomer	ΔH relative to the lowest isomer listed (kJ/mol)
CC(=O)CNC(=O)CC(N)=O	0
CC(=O)NC[C@H](C=O)C(N)=O	17
C=CCNC(=O)NOC(C)=O	228
NC[C@H]1CC[C@H]([N+](=O)[O-])C1=O	375

C7H14OSSi (±0.8 kJ/mol)

isomer	ΔH relative to the lowest isomer listed (kJ/mol)
C[S@](=O)C1=C[C@@H]1[Si](C)(C)C	0
C[S@](=O)C1=C[C@H]1[Si](C)(C)C	4

C7H8ClNOS (±0.9 kJ/mol)

isomer	ΔH relative to the lowest isomer listed (kJ/mol)
O/N=C(\CCCl)c1cccs1	0
O/N=C(/CCCl)c1cccs1	6

C14H21N5OSi (±4 kJ/mol)

isomer	ΔH relative to the lowest isomer listed (kJ/mol)
Cc1ccnc([C@H](C)c2nncnc2O)c1[Si](C)(C)CN	0
CN[C@H]1[C@H]([Si](C)(C)C)C[C@@H]2O[C@]12C#Cc1cnnnc1N	316

C7H15NOSi (±0.8 kJ/mol)

isomer	ΔH relative to the lowest isomer listed (kJ/mol)
CC(C)(C)[C@H]1NC(=O)[C@@H]1[SiH3]	0
CC(C)(C)[C@H]1NC(=O)[C@H]1[SiH3]	14